## Conformers, computed (gas phase, atoms numbered as in the SMILES, hydrogens last, ±0.1 kcal/mol)

### C#CC[C@H](C=O)/C=C/c1ccc(Cl)cc1

conformer: shape | relative energy (kcal/mol)
1: C2-C3-C4-C5 -177°; C3-C4-C5-O6 -5°; C3-C4-C7-C8 -134°; C7-C8-C9-C10 162° | 0.00
2: C2-C3-C4-C5 72°; C3-C4-C5-O6 11°; C3-C4-C7-C8 -129°; C7-C8-C9-C10 -10° | 0.59
3: C2-C3-C4-C5 -169°; C3-C4-C5-O6 1°; C3-C4-C7-C8 2°; C7-C8-C9-C10 -22° | 0.78
4: C2-C3-C4-C5 62°; C3-C4-C5-O6 106°; C3-C4-C7-C8 -125°; C7-C8-C9-C10 166° | 0.99
5: C2-C3-C4-C5 -59°; C3-C4-C5-O6 -116°; C3-C4-C7-C8 -106°; C7-C8-C9-C10 -161° | 1.21

### C#CC[C@H](C=O)/C=C\c1ccc(Cl)cc1

1: C2-C3-C4-C5 -176°; C3-C4-C5-O6 -6°; C3-C4-C7-C8 -128°; C7-C8-C9-C10 -133° | 0.00
2: C2-C3-C4-C5 61°; C3-C4-C5-O6 127°; C3-C4-C7-C8 -136°; C7-C8-C9-C10 -36° | 0.49
3: C2-C3-C4-C5 -59°; C3-C4-C5-O6 139°; C3-C4-C7-C8 -136°; C7-C8-C9-C10 -38° | 0.60
4: C2-C3-C4-C5 -176°; C3-C4-C5-O6 -6°; C3-C4-C7-C8 -130°; C7-C8-C9-C10 -46° | 0.70
5: C2-C3-C4-C5 62°; C3-C4-C5-O6 -154°; C3-C4-C7-C8 -132°; C7-C8-C9-C10 134° | 1.10

### Nc1ccc([P@H]CB(O)O)cc1

1: H13-N1-C2-C3 158°; C4-C5-P6-C7 -80°; C5-P6-C7-B8 -64°; P6-C7-B8-O9 -115°; C7-B8-O9-H20 178° | 0.00
2: H13-N1-C2-C3 157°; C4-C5-P6-C7 -116°; C5-P6-C7-B8 70°; P6-C7-B8-O9 120°; C7-B8-O9-H20 -1° | 2.13
3: H13-N1-C2-C3 26°; C4-C5-P6-C7 -85°; C5-P6-C7-B8 -64°; P6-C7-B8-O9 -109°; C7-B8-O9-H20 -4° | 2.31
4: H13-N1-C2-C3 -155°; C4-C5-P6-C7 -88°; C5-P6-C7-B8 -37°; P6-C7-B8-O9 -73°; C7-B8-O9-H20 178° | 3.59
5: H13-N1-C2-C3 -156°; C4-C5-P6-C7 -111°; C5-P6-C7-B8 -168°; P6-C7-B8-O9 -101°; C7-B8-O9-H20 177° | 4.53